Electron affinities of radicals, calculated (gas phase, 298.15 K, ±0.017 eV):

radical	anion	electron affinity (eV)
C=CB([O])O	C=CB([O-])O	3.099